Computed proton affinities (isolated molecules, 298.15 K, ±0.02 eV)

Nc1nc2ccc(F)cc2[nH]1:

| ion formed | atom | proton affinity (eV) |
| --- | --- | --- |
| Nc1[nH]c2cc(F)ccc2[nH+]1 | N | 9.923 |
| [NH3+]c1nc2ccc(F)cc2[nH]1 | N | 8.534 |

O=Cc1cc(F)oc1C(=O)O:

| ion formed | atom | proton affinity (eV) |
| --- | --- | --- |
| O=Cc1cc(F)oc1C(O)=[OH+] | O | 8.809 |
| O=C(O)c1oc(F)cc1C=[OH+] | O | 8.785 |

O=C(C=Cc1ccncc1)OCC1CC1:

| ion formed | atom | proton affinity (eV) |
| --- | --- | --- |
| O=C(C=Cc1cc[nH+]cc1)OCC1CC1 | N | 9.759 |
| [OH+]=C(C=Cc1ccncc1)OCC1CC1 | O | 8.844 |
| O=C(C=Cc1ccncc1)[OH+]CC1CC1 | O | 8.078 |

CCNC(=O)OCCO:

| ion formed | atom | proton affinity (eV) |
| --- | --- | --- |
| CCNC(=[OH+])OCCO | O | 9.472 |
| CCNC(=O)[OH+]CCO | O | 8.224 |